## Reaction enthalpies from bond strengths, computed (isolated molecules, 298.15 K, bond dissociation enthalpies in kJ/mol, ±3 kJ/mol)

C=CCC=NCCc1ccccc1 + chlorine, ClCl -> ClCC=NCCc1ccccc1 + vinyl chloride, C=CCl
Broken: C-C in C=CCC=NCCc1ccccc1 376.7, Cl-Cl in chlorine, ClCl 242.0
Formed: C-Cl in ClCC=NCCc1ccccc1 303.3, C-Cl in vinyl chloride, C=CCl 396.0
ΔH = 618.7 - 699.3 = -80.6 kJ/mol